**Computed enthalpies of isomers (gas phase, 298.15 K)**

C11H24 (±2 kJ/mol):

isomer	ΔH relative to the lowest isomer listed (kJ/mol)
CC(C)CCCCC(C)(C)C	0.0
CC(C)C[C@H](C)CC(C)(C)C	2.4

C7H14ClNSi (±1.9 kJ/mol):

isomer	ΔH relative to the lowest isomer listed (kJ/mol)
C[Si](C)(C)C[C@H](Cl)CC#N	0.0
C[Si](C)(C)C[C@H](C#N)CCl	9.5

C4H8FNO (±0.7 kJ/mol):

isomer	ΔH relative to the lowest isomer listed (kJ/mol)
CCC/C(F)=N/O	0.0
CCC/C(F)=N\O	4.2

C10H20OSi (±2 kJ/mol):

isomer	ΔH relative to the lowest isomer listed (kJ/mol)
C[Si](C)(C)[C@@H]1CC[C@@H](C=O)CC1	0.0
CC(=O)C[C@H]1CC[C@@H]1[Si](C)(C)C	62.9
C[Si](C)(C)[C@H]1CC[C@@H]([C@@H]2CO2)C1	113.8
C[Si](C)(C)/C(=C/CCO)C1CC1	152.6

C16H12N2O (±3 kJ/mol):

isomer	ΔH relative to the lowest isomer listed (kJ/mol)
O=C(Nc1ccc2ccccc2n1)c1ccccc1	0.0
O=C(Nc1ccccc1)c1ccc2ccccc2n1	3.7
O=C(Nc1cc2ccccc2cn1)c1ccccc1	7.1
O=C(Nc1ccccc1)c1ccc2cccnc2c1	27.9
O=C(Nc1ccccc1)c1ccc2ncccc2c1	30.0
O=C(Nc1ccccc1)c1cnc2ccccc2c1	31.9
O=C(Nc1cncc2ccccc12)c1ccccc1	42.9
O=C(Nc1ccccc1)c1cccc2ccncc12	44.1
O=C(Cc1ccccn1)c1ccc2ccncc2c1	82.2
O=C(Cc1ccc2ccccc2c1)c1ccncn1	82.9
O=C(Cc1ccccc1)c1cccc2nnccc12	187.5
C=Cc1ccc(C#Cc2cncc(C(C)=O)n2)cc1	315.1

C17H23FO2S (±1.3 kJ/mol):

isomer	ΔH relative to the lowest isomer listed (kJ/mol)
O=S(=O)(c1ccccc1F)[C@]12CCCCC[C@H]1CCCC2	0.0
O=S(=O)(c1ccccc1F)[C@]12CCCCC[C@@H]1CCCC2	3.6